**Bond strengths (computed, isolated molecules, 298.15 K, some bonds left out, ±0.6 kcal/mol)**

CCc1ccc(Cl)cc1

{"bond": "C-C", "radicals_formed": "methyl radical, [CH3] + [CH2]c1ccc(Cl)cc1", "bond_dissociation_enthalpy_kcal_per_mol": 77.3}
{"bond": "C-C", "radicals_formed": "ethyl radical, [CH2]C + Clc1cc[c]cc1", "bond_dissociation_enthalpy_kcal_per_mol": 102.9}
{"bond": "C-Cl", "radicals_formed": "CCc1cc[c]cc1 + chlorine atom, [Cl]", "bond_dissociation_enthalpy_kcal_per_mol": 97.2}
{"bond": "C-H", "radicals_formed": "[CH2]Cc1ccc(Cl)cc1 + hydrogen atom, [H]", "bond_dissociation_enthalpy_kcal_per_mol": 101.8}
{"bond": "C-H", "radicals_formed": "C[CH]c1ccc(Cl)cc1 + hydrogen atom, [H]", "bond_dissociation_enthalpy_kcal_per_mol": 87.2}
{"bond": "C-H", "radicals_formed": "CCc1[c]cc(Cl)cc1 + hydrogen atom, [H]", "bond_dissociation_enthalpy_kcal_per_mol": 112.7}
{"bond": "C-H", "radicals_formed": "CCc1c[c]c(Cl)cc1 + hydrogen atom, [H]", "bond_dissociation_enthalpy_kcal_per_mol": 114.3}

COc1ccc(C=C(C)P(C)C)cc1

{"bond": "C-O", "radicals_formed": "methyl radical, [CH3] + CC(=Cc1ccc([O])cc1)P(C)C", "bond_dissociation_enthalpy_kcal_per_mol": 62.4}
{"bond": "C-O", "radicals_formed": "methoxy radical, C[O] + CC(=Cc1cc[c]cc1)P(C)C", "bond_dissociation_enthalpy_kcal_per_mol": 102.0}
{"bond": "C-C", "radicals_formed": "COc1cc[c]cc1 + [CH]=C(C)P(C)C", "bond_dissociation_enthalpy_kcal_per_mol": 113.8}
{"bond": "C-C", "radicals_formed": "COc1ccc(C=[C]P(C)C)cc1 + methyl radical, [CH3]", "bond_dissociation_enthalpy_kcal_per_mol": 89.3}
{"bond": "C-P", "radicals_formed": "C[C]=Cc1ccc(OC)cc1 + C[P]C", "bond_dissociation_enthalpy_kcal_per_mol": 79.4}
{"bond": "C-P", "radicals_formed": "COc1ccc(C=C(C)[P]C)cc1 + methyl radical, [CH3]", "bond_dissociation_enthalpy_kcal_per_mol": 69.5}
{"bond": "C-H", "radicals_formed": "[CH2]Oc1ccc(C=C(C)P(C)C)cc1 + hydrogen atom, [H]", "bond_dissociation_enthalpy_kcal_per_mol": 97.6}
{"bond": "C-H", "radicals_formed": "COc1[c]cc(C=C(C)P(C)C)cc1 + hydrogen atom, [H]", "bond_dissociation_enthalpy_kcal_per_mol": 112.4}
{"bond": "C-H", "radicals_formed": "COc1c[c]c(C=C(C)P(C)C)cc1 + hydrogen atom, [H]", "bond_dissociation_enthalpy_kcal_per_mol": 112.7}
{"bond": "C-H", "radicals_formed": "COc1ccc([C]=C(C)P(C)C)cc1 + hydrogen atom, [H]", "bond_dissociation_enthalpy_kcal_per_mol": 99.2}
{"bond": "C-H", "radicals_formed": "[CH2]C(=Cc1ccc(OC)cc1)P(C)C + hydrogen atom, [H]", "bond_dissociation_enthalpy_kcal_per_mol": 84.8}
{"bond": "C-H", "radicals_formed": "[CH2]P(C)C(C)=Cc1ccc(OC)cc1 + hydrogen atom, [H]", "bond_dissociation_enthalpy_kcal_per_mol": 96.9}

CC(=O)c1cccnc1C(C)C

{"bond": "C-C", "radicals_formed": "methyl radical, [CH3] + CC(C)c1ncccc1[C]=O", "bond_dissociation_enthalpy_kcal_per_mol": 82.1}
{"bond": "C-C", "radicals_formed": "acetyl radical, C[C]=O + CC(C)c1[c]cccn1", "bond_dissociation_enthalpy_kcal_per_mol": 93.8}
{"bond": "C-C", "radicals_formed": "CC(=O)c1[c]nccc1 + isopropyl radical, C[CH]C", "bond_dissociation_enthalpy_kcal_per_mol": 93.2}
{"bond": "C-C", "radicals_formed": "C[CH]c1ncccc1C(C)=O + methyl radical, [CH3]", "bond_dissociation_enthalpy_kcal_per_mol": 76.4}
{"bond": "C-H", "radicals_formed": "[CH2]C(=O)c1cccnc1C(C)C + hydrogen atom, [H]", "bond_dissociation_enthalpy_kcal_per_mol": 95.6}
{"bond": "C-H", "radicals_formed": "CC(=O)c1[c]ccnc1C(C)C + hydrogen atom, [H]", "bond_dissociation_enthalpy_kcal_per_mol": 110.4}
{"bond": "C-H", "radicals_formed": "CC(=O)c1c[c]cnc1C(C)C + hydrogen atom, [H]", "bond_dissociation_enthalpy_kcal_per_mol": 113.5}
{"bond": "C-H", "radicals_formed": "CC(=O)c1cc[c]nc1C(C)C + hydrogen atom, [H]", "bond_dissociation_enthalpy_kcal_per_mol": 106.5}
{"bond": "C-H", "radicals_formed": "C[C](C)c1ncccc1C(C)=O + hydrogen atom, [H]", "bond_dissociation_enthalpy_kcal_per_mol": 88.6}
{"bond": "C-H", "radicals_formed": "[CH2]C(C)c1ncccc1C(C)=O + hydrogen atom, [H]", "bond_dissociation_enthalpy_kcal_per_mol": 102.0}

CC(C)(C)C(=O)C(=O)c1ccc(F)cc1

{"bond": "C-C", "radicals_formed": "methyl radical, [CH3] + C[C](C)C(=O)C(=O)c1ccc(F)cc1", "bond_dissociation_enthalpy_kcal_per_mol": 75.9}
{"bond": "C-C", "radicals_formed": "tert-butyl radical, C[C](C)C + O=[C]C(=O)c1ccc(F)cc1", "bond_dissociation_enthalpy_kcal_per_mol": 78.2}
{"bond": "C-C", "radicals_formed": "CC(C)(C)[C]=O + O=[C]c1ccc(F)cc1", "bond_dissociation_enthalpy_kcal_per_mol": 71.1}
{"bond": "C-C", "radicals_formed": "CC(C)(C)C(=O)[C]=O + Fc1cc[c]cc1", "bond_dissociation_enthalpy_kcal_per_mol": 96.1}
{"bond": "C-F", "radicals_formed": "CC(C)(C)C(=O)C(=O)c1cc[c]cc1 + fluorine atom, [F]", "bond_dissociation_enthalpy_kcal_per_mol": 126.8}
{"bond": "C-H", "radicals_formed": "[CH2]C(C)(C)C(=O)C(=O)c1ccc(F)cc1 + hydrogen atom, [H]", "bond_dissociation_enthalpy_kcal_per_mol": 101.7}
{"bond": "C-H", "radicals_formed": "CC(C)(C)C(=O)C(=O)c1[c]cc(F)cc1 + hydrogen atom, [H]", "bond_dissociation_enthalpy_kcal_per_mol": 113.1}
{"bond": "C-H", "radicals_formed": "CC(C)(C)C(=O)C(=O)c1c[c]c(F)cc1 + hydrogen atom, [H]", "bond_dissociation_enthalpy_kcal_per_mol": 115.3}

Nc1cnc(-c2ccccc2)nc1

{"bond": "C-N", "radicals_formed": "amino radical, [NH2] + [c]1cnc(-c2ccccc2)nc1", "bond_dissociation_enthalpy_kcal_per_mol": 105.3}
{"bond": "C-C", "radicals_formed": "Nc1cn[c]nc1 + phenyl radical, [c]1ccccc1", "bond_dissociation_enthalpy_kcal_per_mol": 118.3}
{"bond": "N-H", "radicals_formed": "[NH]c1cnc(-c2ccccc2)nc1 + hydrogen atom, [H]", "bond_dissociation_enthalpy_kcal_per_mol": 90.0}
{"bond": "C-H", "radicals_formed": "Nc1[c]nc(-c2ccccc2)nc1 + hydrogen atom, [H]", "bond_dissociation_enthalpy_kcal_per_mol": 105.1}
{"bond": "C-H", "radicals_formed": "Nc1cnc(-c2[c]cccc2)nc1 + hydrogen atom, [H]", "bond_dissociation_enthalpy_kcal_per_mol": 113.7}
{"bond": "C-H", "radicals_formed": "Nc1cnc(-c2c[c]ccc2)nc1 + hydrogen atom, [H]", "bond_dissociation_enthalpy_kcal_per_mol": 112.5}
{"bond": "C-H", "radicals_formed": "Nc1cnc(-c2cc[c]cc2)nc1 + hydrogen atom, [H]", "bond_dissociation_enthalpy_kcal_per_mol": 112.7}

CCOc1ccon1

{"bond": "C-C", "radicals_formed": "methyl radical, [CH3] + [CH2]Oc1ccon1", "bond_dissociation_enthalpy_kcal_per_mol": 90.9}
{"bond": "C-O", "radicals_formed": "ethyl radical, [CH2]C + [O]c1ccon1", "bond_dissociation_enthalpy_kcal_per_mol": 73.8}
{"bond": "C-O", "radicals_formed": "CC[O] + [c]1ccon1", "bond_dissociation_enthalpy_kcal_per_mol": 108.5}
{"bond": "C-H", "radicals_formed": "[CH2]COc1ccon1 + hydrogen atom, [H]", "bond_dissociation_enthalpy_kcal_per_mol": 102.9}
{"bond": "C-H", "radicals_formed": "C[CH]Oc1ccon1 + hydrogen atom, [H]", "bond_dissociation_enthalpy_kcal_per_mol": 98.1}
{"bond": "C-H", "radicals_formed": "CCOc1[c]con1 + hydrogen atom, [H]", "bond_dissociation_enthalpy_kcal_per_mol": 122.3}
{"bond": "C-H", "radicals_formed": "CCOc1c[c]on1 + hydrogen atom, [H]", "bond_dissociation_enthalpy_kcal_per_mol": 118.2}

CS(=O)(=O)COC(=O)NCC(N)=O

{"bond": "C-S", "radicals_formed": "methyl radical, [CH3] + NC(=O)CNC(=O)OC[S](=O)=O", "bond_dissociation_enthalpy_kcal_per_mol": 73.0}
{"bond": "C-S", "radicals_formed": "C[S](=O)=O + [CH2]OC(=O)NCC(N)=O", "bond_dissociation_enthalpy_kcal_per_mol": 69.5}
{"bond": "C-O", "radicals_formed": "[CH2]S(C)(=O)=O + NC(=O)CNC([O])=O", "bond_dissociation_enthalpy_kcal_per_mol": 90.6}
{"bond": "C-O", "radicals_formed": "CS(=O)(=O)C[O] + NC(=O)CN[C]=O", "bond_dissociation_enthalpy_kcal_per_mol": 102.0}
{"bond": "C-N", "radicals_formed": "CS(=O)(=O)CO[C]=O + [NH]CC(N)=O", "bond_dissociation_enthalpy_kcal_per_mol": 104.5}
{"bond": "C-N", "radicals_formed": "CS(=O)(=O)COC([NH])=O + [CH2]C(N)=O", "bond_dissociation_enthalpy_kcal_per_mol": 97.2}
{"bond": "C-C", "radicals_formed": "[CH2]NC(=O)OCS(C)(=O)=O + N[C]=O", "bond_dissociation_enthalpy_kcal_per_mol": 84.0}
{"bond": "C-N", "radicals_formed": "CS(=O)(=O)COC(=O)NC[C]=O + amino radical, [NH2]", "bond_dissociation_enthalpy_kcal_per_mol": 103.4}
{"bond": "C-H", "radicals_formed": "[CH2]S(=O)(=O)COC(=O)NCC(N)=O + hydrogen atom, [H]", "bond_dissociation_enthalpy_kcal_per_mol": 104.5}
{"bond": "C-H", "radicals_formed": "CS(=O)(=O)[CH]OC(=O)NCC(N)=O + hydrogen atom, [H]", "bond_dissociation_enthalpy_kcal_per_mol": 99.2}
{"bond": "N-H", "radicals_formed": "CS(=O)(=O)COC(=O)[N]CC(N)=O + hydrogen atom, [H]", "bond_dissociation_enthalpy_kcal_per_mol": 110.5}
{"bond": "C-H", "radicals_formed": "CS(=O)(=O)COC(=O)N[CH]C(N)=O + hydrogen atom, [H]", "bond_dissociation_enthalpy_kcal_per_mol": 87.9}
{"bond": "N-H", "radicals_formed": "CS(=O)(=O)COC(=O)NCC([NH])=O + hydrogen atom, [H]", "bond_dissociation_enthalpy_kcal_per_mol": 114.5}

NC(=O)C1CCCC(CO)N1

{"bond": "C-N", "radicals_formed": "amino radical, [NH2] + O=[C]C1CCCC(CO)N1", "bond_dissociation_enthalpy_kcal_per_mol": 99.5}
{"bond": "C-C", "radicals_formed": "N[C]=O + OCC1CCC[CH]N1", "bond_dissociation_enthalpy_kcal_per_mol": 82.0}
{"bond": "C-C", "radicals_formed": "NC(=O)C1CCC[CH]N1 + [CH2]O", "bond_dissociation_enthalpy_kcal_per_mol": 82.3}
{"bond": "C-O", "radicals_formed": "[CH2]C1CCCC(C(N)=O)N1 + hydroxyl radical, [OH]", "bond_dissociation_enthalpy_kcal_per_mol": 95.7}
{"bond": "N-H", "radicals_formed": "[NH]C(=O)C1CCCC(CO)N1 + hydrogen atom, [H]", "bond_dissociation_enthalpy_kcal_per_mol": 113.9}
{"bond": "C-H", "radicals_formed": "NC(=O)C1[CH]CCC(CO)N1 + hydrogen atom, [H]", "bond_dissociation_enthalpy_kcal_per_mol": 100.2}
{"bond": "C-H", "radicals_formed": "NC(=O)C1C[CH]CC(CO)N1 + hydrogen atom, [H]", "bond_dissociation_enthalpy_kcal_per_mol": 99.4}
{"bond": "C-H", "radicals_formed": "NC(=O)C1CC[CH]C(CO)N1 + hydrogen atom, [H]", "bond_dissociation_enthalpy_kcal_per_mol": 100.4}
{"bond": "C-H", "radicals_formed": "NC(=O)C1CCC[C](CO)N1 + hydrogen atom, [H]", "bond_dissociation_enthalpy_kcal_per_mol": 92.3}
{"bond": "C-H", "radicals_formed": "NC(=O)C1CCCC([CH]O)N1 + hydrogen atom, [H]", "bond_dissociation_enthalpy_kcal_per_mol": 94.7}
{"bond": "O-H", "radicals_formed": "NC(=O)C1CCCC(C[O])N1 + hydrogen atom, [H]", "bond_dissociation_enthalpy_kcal_per_mol": 106.1}
{"bond": "N-H", "radicals_formed": "NC(=O)C1CCCC(CO)[N]1 + hydrogen atom, [H]", "bond_dissociation_enthalpy_kcal_per_mol": 93.8}